**Bond lengths and angles (computed, isolated molecules, atoms numbered as in the SMILES, hydrogens last)**

**C1=C(c2ccco2)C[C@H]1Cc1ccccc1**

| bond | length (Å) |
| --- | --- |
| C1=C2 | 1.347 |
| C2-C3 | 1.435 |
| C3:C4 | 1.363 |
| C4:C5 | 1.429 |
| C5:C6 | 1.356 |
| C6:O7 | 1.358 |
| C2-C8 | 1.513 |
| C8-C9 | 1.565 |
| C9-C10 | 1.525 |
| C10-C11 | 1.503 |
| C11:C12 | 1.396 |
| C12:C13 | 1.390 |
| C13:C14 | 1.391 |
| C14:C15 | 1.390 |
| C15:C16 | 1.391 |
| C9-C1 | 1.515 |
| C16:C11 | 1.394 |
| O7:C3 | 1.365 |

| angle | value (degrees) |
| --- | --- |
| C2-C1-C9 | 93.9 |
| C1-C2-C3 | 135.4 |
| C1-C2-C8 | 94.4 |
| C3-C2-C8 | 130.2 |
| C2-C3-C4 | 132.0 |
| C2-C3-O7 | 118.1 |
| C4-C3-O7 | 110.0 |
| C3-C4-C5 | 106.4 |
| C4-C5-C6 | 105.9 |
| C5-C6-O7 | 110.9 |
| C6-O7-C3 | 106.8 |
| C2-C8-C9 | 85.7 |
| C8-C9-C10 | 116.0 |
| C8-C9-C1 | 86.1 |

**Cc1ccc(C2=CCC[C@H]2C)cc1**

| bond | length (Å) |
| --- | --- |
| C1-C2 | 1.502 |
| C2:C3 | 1.392 |
| C3:C4 | 1.391 |
| C4:C5 | 1.397 |
| C5-C6 | 1.470 |
| C6=C7 | 1.341 |
| C7-C8 | 1.502 |
| C8-C9 | 1.538 |
| C9-C10 | 1.540 |
| C10-C11 | 1.528 |
| C5:C12 | 1.400 |
| C12:C13 | 1.386 |
| C13:C2 | 1.396 |
| C10-C6 | 1.517 |

| angle | value (degrees) |
| --- | --- |
| C1-C2-C3 | 121.2 |
| C1-C2-C13 | 121.0 |
| C3-C2-C13 | 117.8 |
| C2-C3-C4 | 121.2 |
| C3-C4-C5 | 121.1 |
| C4-C5-C6 | 121.1 |
| C4-C5-C12 | 117.6 |
| C6-C5-C12 | 121.3 |
| C5-C6-C7 | 126.4 |
| C5-C6-C10 | 122.7 |
| C7-C6-C10 | 110.7 |
| C6-C7-C8 | 112.4 |
| C7-C8-C9 | 102.6 |
| C8-C9-C10 | 105.6 |

**COC[C@H](CCO)Cc1ccccc1**

| bond | length (Å) |
| --- | --- |
| C1-O2 | 1.413 |
| O2-C3 | 1.423 |
| C3-C4 | 1.526 |
| C4-C5 | 1.529 |
| C5-C6 | 1.523 |
| C6-O7 | 1.412 |
| C4-C8 | 1.538 |
| C8-C9 | 1.505 |
| C9:C10 | 1.396 |
| C10:C11 | 1.389 |
| C11:C12 | 1.392 |
| C12:C13 | 1.389 |
| C13:C14 | 1.392 |
| C14:C9 | 1.394 |

| angle | value (degrees) |
| --- | --- |
| C1-O2-C3 | 112.9 |
| O2-C3-C4 | 113.9 |
| C3-C4-C5 | 113.7 |
| C3-C4-C8 | 109.1 |
| C5-C4-C8 | 109.5 |
| C4-C5-C6 | 116.9 |
| C5-C6-O7 | 114.3 |
| C4-C8-C9 | 113.7 |
| C8-C9-C10 | 120.2 |
| C8-C9-C14 | 121.4 |
| C10-C9-C14 | 118.4 |
| C9-C10-C11 | 120.9 |
| C10-C11-C12 | 120.1 |
| C11-C12-C13 | 119.5 |

**CN(C)CNC(=O)[C@H](N)C1CC1**

| bond | length (Å) |
| --- | --- |
| C1-N2 | 1.453 |
| N2-C3 | 1.450 |
| N2-C4 | 1.443 |
| C4-N5 | 1.456 |
| N5-C6 | 1.353 |
| C6=O7 | 1.220 |
| C6-C8 | 1.527 |
| C8-N9 | 1.462 |
| C8-C10 | 1.516 |
| C10-C11 | 1.501 |
| C11-C12 | 1.507 |
| C12-C10 | 1.499 |

| angle | value (degrees) |
| --- | --- |
| C1-N2-C3 | 110.9 |
| C1-N2-C4 | 112.2 |
| C3-N2-C4 | 112.3 |
| N2-C4-N5 | 115.6 |
| C4-N5-C6 | 122.5 |
| N5-C6-O7 | 124.3 |
| N5-C6-C8 | 115.0 |
| O7-C6-C8 | 120.6 |
| C6-C8-N9 | 111.0 |
| C6-C8-C10 | 107.0 |
| N9-C8-C10 | 111.9 |
| C8-C10-C11 | 122.6 |
| C8-C10-C12 | 121.3 |
| C11-C10-C12 | 60.3 |

**CP(C)c1ccc(CO)[nH]1**

| bond | length (Å) |
| --- | --- |
| C1-P2 | 1.837 |
| P2-C3 | 1.837 |
| P2-C4 | 1.808 |
| C4:C5 | 1.383 |
| C5:C6 | 1.417 |
| C6:C7 | 1.379 |
| C7-C8 | 1.487 |
| C8-O9 | 1.425 |
| C7:N10 | 1.365 |
| N10:C4 | 1.376 |

| angle | value (degrees) |
| --- | --- |
| C1-P2-C3 | 99.0 |
| C1-P2-C4 | 100.2 |
| C3-P2-C4 | 100.3 |
| P2-C4-C5 | 133.7 |
| P2-C4-N10 | 119.7 |
| C5-C4-N10 | 106.6 |
| C4-C5-C6 | 107.8 |
| C5-C6-C7 | 107.5 |
| C6-C7-C8 | 130.9 |
| C6-C7-N10 | 107.3 |
| C8-C7-N10 | 121.8 |
| C7-C8-O9 | 112.7 |
| C7-N10-C4 | 110.8 |

**S/C=C/C=C\C=C/[C@H]1CO1**

| bond | length (Å) |
| --- | --- |
| S1-C2 | 1.744 |
| C2=C3 | 1.344 |
| C3-C4 | 1.446 |
| C4=C5 | 1.352 |
| C5-C6 | 1.449 |
| C6=C7 | 1.345 |
| C7-C8 | 1.471 |
| C8-C9 | 1.467 |
| C9-O10 | 1.424 |
| O10-C8 | 1.439 |

| angle | value (degrees) |
| --- | --- |
| S1-C2-C3 | 127.4 |
| C2-C3-C4 | 121.7 |
| C3-C4-C5 | 126.6 |
| C4-C5-C6 | 125.4 |
| C5-C6-C7 | 125.8 |
| C6-C7-C8 | 126.1 |
| C7-C8-C9 | 120.4 |
| C7-C8-O10 | 115.1 |
| C9-C8-O10 | 58.7 |
| C8-C9-O10 | 59.7 |
| C9-O10-C8 | 61.7 |